**Bond strengths (calculated, gas phase, 298.15 K, some bonds left out, from a machine-learned potential, ±0.03 eV)**

**COCCC(=O)C=CO**

bond	radicals formed	bond dissociation enthalpy (eV)
C-O	[CH3] + [O]CCC(=O)C=CO	3.650
C-O	C[O] + [CH2]CC(=O)C=CO	3.707
C-C	[CH2]OC + [CH2]C(=O)C=CO	3.494
C-C	[CH2]COC + O=[C]C=CO	3.846
C-C	COCC[C]=O + [CH]=CO	4.675
C-O	[CH]=CC(=O)CCOC + [OH]	5.172
C-H	[CH2]OCCC(=O)C=CO + [H]	4.182
C-H	CO[CH]CC(=O)C=CO + [H]	4.100
C-H	COC[CH]C(=O)C=CO + [H]	3.994
C-H	COCCC(=O)[C]=CO + [H]	5.042
O-H	COCCC(=O)C=C[O] + [H]	4.079

**COc1ccc(C=CC(=O)C[Si](C)(C)C)cc1**

bond	radicals formed	bond dissociation enthalpy (eV)
C-O	[CH3] + C[Si](C)(C)CC(=O)C=Cc1ccc([O])cc1	2.696
C-O	C[O] + C[Si](C)(C)CC(=O)C=Cc1cc[c]cc1	4.451
C-C	COc1cc[c]cc1 + [CH]=CC(=O)C[Si](C)(C)C	5.147
C-C	[CH]=Cc1ccc(OC)cc1 + C[Si](C)(C)C[C]=O	4.209
C-C	COc1ccc(C=C[C]=O)cc1 + [CH2][Si](C)(C)C	3.649
C-Si	[CH2]C(=O)C=Cc1ccc(OC)cc1 + C[Si](C)C	3.816
C-Si	COc1ccc(C=CC(=O)C[Si](C)C)cc1 + [CH3]	4.084
C-H	[CH2]Oc1ccc(C=CC(=O)C[Si](C)(C)C)cc1 + [H]	4.244
C-H	COc1[c]cc(C=CC(=O)C[Si](C)(C)C)cc1 + [H]	4.888
C-H	COc1c[c]c(C=CC(=O)C[Si](C)(C)C)cc1 + [H]	4.864
C-H	COc1ccc([C]=CC(=O)C[Si](C)(C)C)cc1 + [H]	4.464
C-H	COc1ccc(C=[C]C(=O)C[Si](C)(C)C)cc1 + [H]	4.734
C-H	COc1ccc(C=CC(=O)[CH][Si](C)(C)C)cc1 + [H]	4.095
C-H	[CH2][Si](C)(C)CC(=O)C=Cc1ccc(OC)cc1 + [H]	4.396

**COc1ccc(C=CC(=O)Cc2ccco2)cc1**

bond	radicals formed	bond dissociation enthalpy (eV)
C-O	[CH3] + [O]c1ccc(C=CC(=O)Cc2ccco2)cc1	2.703
C-O	C[O] + O=C(C=Cc1cc[c]cc1)Cc1ccco1	4.451
C-C	COc1cc[c]cc1 + [CH]=CC(=O)Cc1ccco1	5.182
C-C	[CH]=Cc1ccc(OC)cc1 + O=[C]Cc1ccco1	4.283
C-C	COc1ccc(C=C[C]=O)cc1 + [CH2]c1ccco1	2.916
C-C	[CH2]C(=O)C=Cc1ccc(OC)cc1 + [c]1ccco1	4.570
C-H	[CH2]Oc1ccc(C=CC(=O)Cc2ccco2)cc1 + [H]	4.245
C-H	COc1[c]cc(C=CC(=O)Cc2ccco2)cc1 + [H]	4.890
C-H	COc1c[c]c(C=CC(=O)Cc2ccco2)cc1 + [H]	4.901
C-H	COc1ccc([C]=CC(=O)Cc2ccco2)cc1 + [H]	4.444
C-H	COc1ccc(C=[C]C(=O)Cc2ccco2)cc1 + [H]	4.793
C-H	COc1ccc(C=CC(=O)[CH]c2ccco2)cc1 + [H]	3.382
C-H	COc1ccc(C=CC(=O)Cc2[c]cco2)cc1 + [H]	5.196
C-H	COc1ccc(C=CC(=O)Cc2c[c]co2)cc1 + [H]	5.193
C-H	COc1ccc(C=CC(=O)Cc2cc[c]o2)cc1 + [H]	5.197

**COc1ccc(CC(=O)C=CC(F)F)cc1**

bond	radicals formed	bond dissociation enthalpy (eV)
C-O	[CH3] + [O]c1ccc(CC(=O)C=CC(F)F)cc1	2.821
C-O	C[O] + O=C(C=CC(F)F)Cc1cc[c]cc1	4.430
C-C	COc1cc[c]cc1 + [CH2]C(=O)C=CC(F)F	4.224
C-C	[CH2]c1ccc(OC)cc1 + O=[C]C=CC(F)F	3.132
C-C	COc1ccc(C[C]=O)cc1 + [CH]=CC(F)F	4.152
C-C	[CH]=CC(=O)Cc1ccc(OC)cc1 + F[CH]F	4.499
C-F	COc1ccc(CC(=O)C=C[CH]F)cc1 + [F]	4.329
C-H	[CH2]Oc1ccc(CC(=O)C=CC(F)F)cc1 + [H]	4.239
C-H	COc1[c]cc(CC(=O)C=CC(F)F)cc1 + [H]	4.886
C-H	COc1c[c]c(CC(=O)C=CC(F)F)cc1 + [H]	4.877
C-H	COc1ccc([CH]C(=O)C=CC(F)F)cc1 + [H]	3.507
C-H	COc1ccc(CC(=O)[C]=CC(F)F)cc1 + [H]	4.745
C-H	COc1ccc(CC(=O)C=[C]C(F)F)cc1 + [H]	4.846
C-H	COc1ccc(CC(=O)C=C[C](F)F)cc1 + [H]	3.660